**Acidities, computed (gas phase, 298.15 K, ±2 kJ/mol)**

CC(=O)OCC(OC(F)(F)F)C(=O)O

ion formed: atom, deprotonation enthalpy (kJ/mol)
- CC(=O)OCC(OC(F)(F)F)C(=O)[O-]: O, 1370.2
- CC(=O)OC[C-](OC(F)(F)F)C(=O)O: C, 1445.9
- [CH2-]C(=O)OCC(OC(F)(F)F)C(=O)O: C, 1467.3

CC(C)c1cc(S)ccn1

- CC(C)c1cc([S-])ccn1: S, 1389.5

COC(=O)CC(N)CSC

- COC(=O)[CH-]C(N)CSC: C, 1528.0
- COC(=O)CC([NH-])CSC: N, 1613.8

O=[N+]([O-])c1ccc(CC(Cl)[N+](=O)[O-])cc1

- O=[N+]([O-])c1ccc(C[C-](Cl)[N+](=O)[O-])cc1: C, 1407.4